Conformers (calculated, isolated molecules, atoms numbered as in the SMILES, hydrogens last, from a machine-learned potential, ±0.004 eV)

C=C[C@@H](C[C@H](C=C)C(F)(F)F)[N+](=O)[O-]:

conformer	shape	ΔE (eV)
1	C1-C2-C3-C4 122°; C2-C3-C4-C5 -67°; C3-C4-C5-C6 -66°; C4-C5-C6-C7 121°; C4-C5-C8-F9 62°	0.000
2	C1-C2-C3-C4 125°; C2-C3-C4-C5 -170°; C3-C4-C5-C6 -68°; C4-C5-C6-C7 117°; C4-C5-C8-F9 -178°	0.028
3	C1-C2-C3-C4 121°; C2-C3-C4-C5 -68°; C3-C4-C5-C6 -72°; C4-C5-C6-C7 -10°; C4-C5-C8-F9 -60°	0.043
4	C1-C2-C3-C4 -5°; C2-C3-C4-C5 -167°; C3-C4-C5-C6 -66°; C4-C5-C6-C7 117°; C4-C5-C8-F9 62°	0.068
5	C1-C2-C3-C4 123°; C2-C3-C4-C5 175°; C3-C4-C5-C6 -166°; C4-C5-C6-C7 -7°; C4-C5-C8-F9 -63°	0.076

C=C[C@H](C[C@H](C=C)C(F)(F)F)[N+](=O)[O-]:

conformer	shape	ΔE (eV)
1	C1-C2-C3-C4 0°; C2-C3-C4-C5 179°; C3-C4-C5-C6 -60°; C4-C5-C6-C7 112°; C4-C5-C8-F9 -178°	0.000
2	C1-C2-C3-C4 -122°; C2-C3-C4-C5 -178°; C3-C4-C5-C6 -67°; C4-C5-C6-C7 -19°; C4-C5-C8-F9 60°	0.026
3	C1-C2-C3-C4 -122°; C2-C3-C4-C5 60°; C3-C4-C5-C6 -169°; C4-C5-C6-C7 116°; C4-C5-C8-F9 -64°	0.042
4	C1-C2-C3-C4 -106°; C2-C3-C4-C5 -51°; C3-C4-C5-C6 -65°; C4-C5-C6-C7 120°; C4-C5-C8-F9 -177°	0.059
5	C1-C2-C3-C4 1°; C2-C3-C4-C5 176°; C3-C4-C5-C6 -67°; C4-C5-C6-C7 -16°; C4-C5-C8-F9 -180°	0.070

C=C[C@@H](C[C@H](C=C)C(F)(F)F)c1ccc(Cl)cc1:

conformer	shape	ΔE (eV)
1	C1-C2-C3-C4 118°; C2-C3-C4-C5 -62°; C3-C4-C5-C6 -64°; C4-C5-C6-C7 122°; C4-C5-C8-F9 -177°	0.000
2	C1-C2-C3-C4 113°; C2-C3-C4-C5 176°; C3-C4-C5-C6 -168°; C4-C5-C6-C7 115°; C4-C5-C8-F9 -63°	0.046
3	C1-C2-C3-C4 115°; C2-C3-C4-C5 -68°; C3-C4-C5-C6 -73°; C4-C5-C6-C7 -10°; C4-C5-C8-F9 60°	0.049
4	C1-C2-C3-C4 -3°; C2-C3-C4-C5 -178°; C3-C4-C5-C6 -87°; C4-C5-C6-C7 131°; C4-C5-C8-F9 60°	0.061
5	C1-C2-C3-C4 118°; C2-C3-C4-C5 -60°; C3-C4-C5-C6 -62°; C4-C5-C6-C7 -100°; C4-C5-C8-F9 178°	0.111